Calculated conformers (isolated molecules, atoms numbered as in the SMILES, hydrogens last, machine-learned potential, ±0.1 kcal/mol)

C=C(/C=C/[SiH3])C(C)(C)C

conformer	shape	energy above the lowest (kcal/mol)
1	C1-C2-C3-C4 -38°; C1-C2-C6-C7 6°	0.00
2	C1-C2-C3-C4 180°; C1-C2-C6-C7 119°	0.76
3	C1-C2-C3-C4 -180°; C1-C2-C6-C7 -119°	2.27

C=C(/C=C/[SiH3])C(F)(F)F

conformer	shape	energy above the lowest (kcal/mol)
1	C1-C2-C3-C4 180°; C1-C2-C6-F7 -120°	0.00
2	C1-C2-C3-C4 -32°; C1-C2-C6-F7 -120°	1.43
3	C1-C2-C3-C4 180°; C1-C2-C6-F7 0°	1.53

C=C(/C=C\[SiH3])C(F)(F)F

conformer	shape	energy above the lowest (kcal/mol)
1	C1-C2-C3-C4 -41°; C1-C2-C6-F7 1°	0.00
2	C1-C2-C3-C4 -180°; C1-C2-C6-F7 -121°	2.78